## Computed reaction energies (isolated molecules, 298.15 K, from a machine-learned potential, ±0.7 kcal/mol)

reaction,type,heat of reaction (kcal/mol)
CC(=O)C(C)CCS(C)(=O)=O + C ⇌ CCC(C)C(C)=O + CS(C)(=O)=O,exchange of groups with methane,5.8
CC(=O)C(C)CCS(C)(=O)=O + ClCl ⇌ CC(=O)C(C)CCS(=O)(=O)CCl + Cl,chlorination of a saturated carbon,-22.1